Calculated bonds broken and formed (isolated molecules, 298.15 K, bond dissociation enthalpies in kcal/mol, ±0.4 kcal/mol)

C=CC=NOC + Cl → CON=CC=CCl + [H][H]: ΔH 15.3 kcal/mol
  broken: C-H in C=CC=NOC 112.0, Cl-H in Cl 103.0
  formed: C-Cl in CON=CC=CCl 95.6, H-H in [H][H] 104.1